Tautomeric equilibria, calculated (isolated molecules, 298.15 K, ±1.9 kJ/mol)

tautomer A,tautomer B,ΔH (A to B) (kJ/mol),ΔG (A to B) (kJ/mol),B at equilibrium (%)
CC(C)N1CC(Cl)C=C1O,CC(C)N1CC(Cl)CC1=O,-104,-104,>99